Calculated positions (Å), a relaxed molecule. Atoms in the order of the SMILES, hydrogens last

O=c1cc(-c2ccc(C(F)(F)F)cc2)[nH]c(=O)[nH]1

Bonds of each atom but hydrogen, with their lengths:
O1: C2 1.212
C2: O1 1.212, C3 1.454, N18 1.397
C3: C2 1.454, C4 1.350, H19 1.077
C4: C3 1.350, C5 1.475, N15 1.377
C5: C4 1.475, C6 1.397, C14 1.395
C6: C5 1.397, C7 1.387, H20 1.081
C7: C6 1.387, C8 1.390, H21 1.080
C8: C7 1.390, C9 1.502, C13 1.389
C9: C8 1.502, F10 1.334, F11 1.337, F12 1.340
F10: C9 1.334
F11: C9 1.337
F12: C9 1.340
C13: C8 1.389, C14 1.387, H22 1.080
C14: C5 1.395, C13 1.387, H23 1.080
N15: C4 1.377, C16 1.382, H24 1.006
C16: N15 1.382, O17 1.209, N18 1.375
O17: C16 1.209
N18: C2 1.397, C16 1.375, H25 1.009

Double bonds: O1=C2, C16=O17
Aromatic bonds: C2:C3, C2:N18, C3:C4, C4:N15, C5:C6, C5:C14, C6:C7, C7:C8, C8:C13, C13:C14, N15:C16, C16:N18

Angles: O1–C2–C3 126°, O1–C2–N18 120°, C3–C2–N18 114°, C2–C3–C4 120°, C3–C4–C5 124°, C3–C4–N15 120°, C5–C4–N15 116°, C4–C5–C6 121°, C4–C5–C14 120°, C6–C5–C14 119°, C5–C6–C7 120°, C6–C7–C8 120°, C7–C8–C9 119°, C7–C8–C13 120°, C9–C8–C13 120°, C8–C9–F10 112°, C8–C9–F11 112°, C8–C9–F12 111°, F10–C9–F11 108°, F10–C9–F12 107°, F11–C9–F12 107°, C8–C13–C14 120°, C5–C14–C13 120°, C4–N15–C16 124°, N15–C16–O17 123°, N15–C16–N18 113°, O17–C16–N18 124°, C2–N18–C16 128°

25
O=c1cc(-c2ccc(C(F)(F)F)cc2)[nH]c(=O)[nH]1
O 2.077 -2.879 -3.284
C 2.029 -1.902 -2.568
C 0.934 -1.562 -1.674
C 0.989 -0.442 -0.923
C -0.075 -0.036 0.015
C 0.247 0.544 1.245
C -0.756 0.912 2.129
C -2.087 0.705 1.786
C -3.162 1.156 2.733
F -4.330 0.560 2.488
F -2.836 0.899 4.004
F -3.365 2.477 2.643
C -2.419 0.131 0.566
C -1.415 -0.239 -0.317
N 2.088 0.386 -0.987
C 3.176 0.171 -1.811
O 4.110 0.937 -1.871
N 3.085 -0.987 -2.547
H 0.106 -2.247 -1.610
H 1.282 0.677 1.529
H -0.505 1.344 3.087
H -3.456 -0.021 0.305
H -1.668 -0.669 -1.275
H 2.089 1.269 -0.506
H 3.863 -1.180 -3.160